**Geometry, computed (gas phase, Å, at the energy minimum)**

**CN(C)/C=C/C=C\C=C/N, C8H14N2**

24
CN(C)/C=C/C=C\C=C/N
H -3.63 -2.26 0.75
C -0.48 0.98 -0.89
C -2.73 -2.73 1.13
C -0.52 -2.21 2.01
H 3.63 4.07 -2.04
N 2.92 3.37 -2.17
N -1.73 -1.71 1.39
H 0.13 -2.73 1.29
H 3.97 2.11 -0.89
H -2.97 -3.25 2.06
H -1.45 1.21 -1.32
H -2.52 -0.49 -0.07
H 2.18 0.74 -0.18
H -0.78 -2.89 2.81
C -0.46 -0.09 0.08
H 0.38 2.47 -2.06
C -1.59 -0.75 0.42
H 0.04 -1.38 2.44
H 2.01 3.78 -2.29
H -2.38 -3.47 0.40
H 0.48 -0.34 0.55
C 1.95 1.55 -0.86
C 0.58 1.71 -1.31
C 2.98 2.32 -1.25

Rotational constants (GHz): 4.588, 0.405, 0.376

**CN(C)/C=C/C=C/C=C/O, C8H13NO**

23
CN(C)/C=C/C=C/C=C/O
N -2.12 1.77 0.01
H 2.31 -2.59 1.50
C 3.20 -3.30 -0.26
C -1.17 0.91 0.50
C 1.45 -1.59 -0.23
H -2.46 2.66 1.86
H 3.97 -4.18 1.24
H 0.54 -0.85 1.52
C 2.34 -2.52 0.42
C -2.10 2.02 -1.42
H 3.27 -3.28 -1.33
H -3.33 3.39 0.51
H 1.49 -1.54 -1.31
H -2.94 2.65 -1.68
C 0.58 -0.80 0.43
H -0.28 0.21 -1.28
C -2.39 2.95 0.81
O 4.07 -4.20 0.29
C -0.31 0.14 -0.20
H -1.17 2.53 -1.73
H -1.17 0.84 1.59
H -1.60 3.70 0.72
H -2.18 1.09 -1.96

Rotational constants (GHz): 6.619, 0.331, 0.318

**CN(C)/C=C/C=C/C=C\O, C8H13NO**

23
CN(C)/C=C/C=C/C=C\O
H -2.04 4.71 2.39
O -3.34 3.70 1.22
H 2.65 -3.59 -1.55
C 2.36 -2.94 -0.72
H 0.49 -3.37 -2.43
C -1.05 1.82 0.77
H -0.85 -0.46 -0.68
H -3.35 2.92 0.66
C 0.20 -2.56 -1.77
H -0.48 -2.96 -1.00
H 3.24 -2.41 -0.36
C -1.05 3.02 1.59
H -1.97 1.51 0.28
H 2.11 -0.54 0.12
H 0.97 1.34 1.06
C 0.04 1.05 0.58
N 1.38 -1.97 -1.18
H 1.98 -3.56 0.10
C 0.07 -0.15 -0.21
C 1.21 -0.87 -0.38
H -0.14 3.29 2.09
C -2.10 3.84 1.77
H -0.34 -1.81 -2.35

Rotational constants (GHz): 4.974, 0.366, 0.344

**CN(C)/C=C/C=C/C=C/Oc1ccccc1, C14H17NO**

33
CN(C)/C=C/C=C/C=C/Oc1ccccc1
C -0.67 4.31 -3.52
O -0.11 2.84 -1.78
C 0.75 -0.54 1.54
C -0.90 3.10 -2.87
C 0.05 1.52 -1.42
H 1.71 -4.50 5.57
C -1.45 4.65 -4.62
H -1.26 5.59 -5.13
C 0.25 1.18 -0.15
H 0.58 -0.93 -0.51
C 1.26 -2.18 3.27
H 0.20 1.95 0.61
H 0.08 0.82 -2.24
C -2.46 3.80 -5.06
H -3.47 1.94 -4.73
H 2.24 -4.35 2.05
H 0.71 0.23 2.31
N 1.63 -3.40 3.80
H -3.06 4.07 -5.92
H 0.08 -3.95 5.14
H 1.20 -1.39 4.01
C 1.60 -4.54 2.91
H 1.28 -2.80 5.76
C -2.68 2.61 -4.40
C 1.04 -1.89 1.98
H 1.08 -2.66 1.22
C 0.54 -0.17 0.26
H -2.12 1.33 -2.76
H 0.12 4.95 -3.16
H 0.58 -4.76 2.55
H 1.98 -5.41 3.44
C 1.14 -3.68 5.14
C -1.92 2.25 -3.29

Rotational constants (GHz): 2.478, 0.114, 0.111

**CN(C)/C=C/C=C\C=C/S, C8H13NS**

23
CN(C)/C=C/C=C\C=C/S
H 2.26 -1.33 0.51
C -1.10 1.04 0.25
H 0.79 -3.82 2.59
H 1.31 -2.54 -0.36
H 0.71 1.54 -1.77
C 0.02 -3.23 2.12
C -0.27 -0.99 1.30
H -1.12 -0.94 1.98
C -0.15 -0.04 0.34
H -1.90 1.03 0.98
H 0.67 3.35 -3.31
C 1.67 -2.24 0.63
H 2.33 -3.02 1.01
H -0.73 -2.96 2.87
S -1.33 4.51 -2.60
H -0.47 -3.84 1.35
H -1.88 2.79 -0.58
H -0.80 5.21 -3.60
H 0.67 -0.09 -0.36
N 0.60 -2.02 1.56
C -0.10 3.26 -2.57
C -1.08 2.06 -0.65
C -0.10 2.25 -1.68

Rotational constants (GHz): 4.565, 0.306, 0.289

**CN(C)/C=C/C=C/C=C\c1ccccc1, C14H17N**

32
CN(C)/C=C/C=C/C=C\c1ccccc1
H -2.33 -4.09 2.90
C -1.83 -3.21 2.50
H -1.93 -3.22 1.41
H 0.42 0.21 -0.49
H 0.04 0.57 -2.67
H -1.86 -2.17 5.06
H -2.47 0.04 3.07
C 0.23 2.38 -0.37
H -0.77 -3.26 2.75
C 1.05 0.81 -2.96
H -1.39 1.56 1.57
C -0.90 0.74 1.05
H 1.21 3.84 -1.48
H -0.19 3.15 0.26
C 3.61 1.49 -3.79
C 1.70 0.04 -3.91
C 1.01 2.78 -1.39
H 3.50 -0.24 -5.06
H 1.20 -0.82 -4.34
C 2.95 2.27 -2.84
C -2.04 -0.81 2.55
C 1.67 1.93 -2.40
H -3.30 -1.20 4.75
C -2.76 -2.09 4.45
C -0.07 1.02 0.03
C 2.99 0.37 -4.32
H 3.44 3.15 -2.43
H -3.39 -2.96 4.65
H 4.61 1.77 -4.11
C -1.20 -0.59 1.52
N -2.46 -2.03 3.04
H -0.73 -1.42 1.00

Rotational constants (GHz): 1.466, 0.181, 0.166